# Bond dissociation enthalpies, computed (gas phase, 298.15 K, from a machine-learned potential, ±0.5 kcal/mol)

## C#CC(C)(C)CC=O

bond: radicals formed; bond dissociation enthalpy (kcal/mol)
- C-C: C#C[C](C)C + [CH2]C=O; 68.6
- C-C: C#C[C](C)CC=O + methyl radical, [CH3]; 76.5
- C-C: C#CC([CH2])(C)C + formyl radical, [CH]=O; 84.1
- C-H: C#CC(C)(C)C[C]=O + hydrogen atom, [H]; 89.1
- C-H: C#CC(C)(C)[CH]C=O + hydrogen atom, [H]; 92.5
- C-H: C#CC([CH2])(C)CC=O + hydrogen atom, [H]; 103.4
- C-C: [C]#C + C[C](C)CC=O; 120.8
- C-H: [C]#CC(C)(C)CC=O + hydrogen atom, [H]; 133.3

## COCCCCO

- C-O: methyl radical, [CH3] + [O]CCCCO; 84.6
- C-O: methoxy radical, C[O] + [CH2]CCCO; 88.1
- C-C: [CH2]CCOC + [CH2]O; 88.4
- C-C: [CH2]OC + [CH2]CCO; 88.6
- C-C: [CH2]COC + [CH2]CO; 92.1
- C-H: COCCC[CH]O + hydrogen atom, [H]; 93.8
- C-H: CO[CH]CCCO + hydrogen atom, [H]; 95.6
- C-O: [CH2]CCCOC + hydroxyl radical, [OH]; 96.0
- C-H: [CH2]OCCCCO + hydrogen atom, [H]; 97.3
- C-H: COC[CH]CCO + hydrogen atom, [H]; 98.6
- C-H: COCC[CH]CO + hydrogen atom, [H]; 98.7
- O-H: COCCCC[O] + hydrogen atom, [H]; 106.3

## CC=CC(=O)CCO

- C-C: [CH2]C(=O)C=CC + [CH2]O; 83.3
- C-H: [CH2]C=CC(=O)CCO + hydrogen atom, [H]; 84.9
- C-C: CC=C[C]=O + [CH2]CO; 85.8
- C-H: CC=CC(=O)[CH]CO + hydrogen atom, [H]; 93.4
- C-H: CC=CC(=O)C[CH]O + hydrogen atom, [H]; 94.8
- C-O: [CH2]CC(=O)C=CC + hydroxyl radical, [OH]; 96.4
- C-C: [CH]=CC + O=[C]CCO; 98.3
- C-C: methyl radical, [CH3] + [CH]=CC(=O)CCO; 102.8
- C-H: C[C]=CC(=O)CCO + hydrogen atom, [H]; 107.4
- O-H: CC=CC(=O)CC[O] + hydrogen atom, [H]; 107.6
- C-H: CC=[C]C(=O)CCO + hydrogen atom, [H]; 110.2